## Calculated tautomeric equilibria (isolated molecules, 298.15 K, ±0.6 kcal/mol)

tautomer A: tautomer B; ΔH (A to B) (kcal/mol); ΔG (A to B) (kcal/mol); B at equilibrium (%)
- C=CCC(C=C)OC(O)=Cc1ccccc1: C=CCC(C=C)OC(=O)Cc1ccccc1; -23.4; -23.0; >99
- C=CCC=C(O)OC(C=C)C(N)=O: C=CCCC(=O)OC(C=C)C(N)=O; -24.8; -24.6; >99
- C=CCC=C(O)OC(C=C)C(=N)O: C=CCCC(=O)OC(C=C)C(N)=O; -38.2; -38.2; >99
- C=CCCC(=O)OC(C=C)C(=N)O: C=CCCC(=O)OC(C=C)C(N)=O; -13.5; -13.0; >99
- C=CCC=C(O)OC(C=C)=C(N)O: C=CCCC(=O)OC(C=C)C(N)=O; -44.0; -43.3; >99
- C=CCC=C(O)OC(C=C)CC: C=CCCC(=O)OC(C=C)CC; -25.5; -24.7; >99
- C=CCC=C(O)OC(C=C)CCl: C=CCCC(=O)OC(C=C)CCl; -26.3; -25.7; >99
- C=CCC=C(O)OC(C=C)c1ccc(N)cc1: C=CCCC(=O)OC(C=C)c1ccc(N)cc1; -26.8; -25.9; >99
- C=CCC=C(O)OCC=C: C=CCCC(=O)OCC=C; -26.1; -25.6; >99
- C=CCOC(O)=CB(O)O: C=CCOC(=O)CB(O)O; -19.0; -19.7; >99
- C=CCOC(O)=CBr: C=CCOC(=O)CBr; -23.1; -23.3; >99